# Computed reaction enthalpies from bond strengths (isolated molecules, 298.15 K, bond dissociation enthalpies in kJ/mol, ±1.9 kJ/mol)

CCC(=O)OCS + Br -> CCC(=O)Br + OCS; broken C-O in CCC(=O)OCS 416.3, Br-H in Br 364.7; formed C-Br in CCC(=O)Br 292.5, O-H in OCS 441.8; ΔH 781.0 - 734.3 = 46.7 kJ/mol